**Computed geometry and vibrations (gas phase, Å, at the energy minimum)**

C[Si](C)(C)Sc1nnns1, C4H9N3S2Si

Frequencies (harmonic, cm-1): 30, 66, 94, 138, 147, 157, 167, 180, 193, 219, 222, 240, 274, 455, 465, 555, 630, 639, 652, 695, 705, 708, 718, 775, 777, 866, 878, 878, 924, 1035, 1110, 1281, 1287, 1289, 1297, 1372, 1450, 1461, 1462, 1462, 1470, 1481, 3031, 3032, 3033, 3112, 3113, 3115, 3124, 3142, 3143
Zero-point energy: 84.0 kcal/mol
Entropy at 298.15 K (vibrations below 60 cm^-1 counted as 60): 473.5 J/(mol K)
Rotational constants (GHz): 1.796, 0.524, 0.466

19
C[Si](C)(C)Sc1nnns1
H 0.6601 -2.3740 1.1097
H 2.5375 0.1616 0.9064
S -1.0272 0.6446 -1.4158
Si 0.5722 -0.4603 -0.4098
C 1.4249 -1.2053 -1.8876
C 1.6881 0.7115 0.4957
N -3.2995 2.5701 1.4232
N -1.5246 1.2312 1.1916
C -1.8530 1.3702 -0.0754
H 1.8078 -0.4357 -2.5580
H 1.1588 1.1904 1.3171
H 2.2712 -1.8087 -1.5540
C -0.1463 -1.7691 0.6898
H 0.7559 -1.8530 -2.4541
N -2.3647 1.9230 1.9999
H 2.0735 1.4814 -0.1723
H -0.7036 -1.3218 1.5103
H -0.8095 -2.4292 0.1313
S -3.2216 2.3730 -0.2482

CCCOCOCSC, C6H14O2S

Frequencies (harmonic, cm-1): 35, 50, 59, 85, 136, 144, 178, 190, 223, 310, 315, 422, 472, 494, 613, 712, 759, 766, 878, 906, 909, 943, 952, 979, 1032, 1062, 1069, 1123, 1147, 1185, 1210, 1293, 1299, 1321, 1337, 1350, 1362, 1381, 1412, 1422, 1439, 1473, 1479, 1492, 1494, 1498, 1508, 1515, 1522, 3021, 3040, 3040, 3044, 3049, 3058, 3074, 3092, 3108, 3115, 3125, 3126, 3140, 3154
Zero-point energy: 126.0 kcal/mol
Entropy at 298.15 K (vibrations below 60 cm^-1 counted as 60): 452.0 J/(mol K)
Rotational constants (GHz): 2.740, 0.628, 0.582

23
CCCOCOCSC
C 1.3020 -1.9596 -0.1651
H 0.7529 1.0899 0.2827
C 2.4682 -1.5277 0.7118
H 0.3984 1.5681 -1.3950
S -0.7317 2.9136 0.2300
H -2.4852 2.5174 -1.3664
C -1.3932 -0.2329 0.6262
C -1.7913 3.3292 -1.1665
C -0.0335 1.3820 -0.4144
H 1.5275 -2.9166 -0.6421
H 0.1726 -2.8718 1.4159
H 2.2546 -0.5777 1.1989
H -1.7212 0.5428 1.3181
H -1.1958 3.5385 -2.0526
O -0.3868 -0.9341 1.2824
O -0.9729 0.3431 -0.5888
H -0.7879 -2.4854 -0.0209
H 1.1338 -1.2374 -0.9644
H -2.3489 4.2209 -0.8921
H 3.3804 -1.4146 0.1285
H 2.6573 -2.2629 1.4948
C 0.0194 -2.1335 0.6271
H -2.2188 -0.8913 0.3519

CC(C)CN(C)N=O, C5H12N2O

Frequencies (harmonic, cm-1): 58, 64, 107, 153, 220, 248, 272, 309, 356, 393, 402, 429, 452, 743, 834, 869, 913, 936, 967, 982, 1067, 1119, 1141, 1161, 1208, 1251, 1335, 1350, 1361, 1387, 1401, 1412, 1429, 1445, 1475, 1481, 1494, 1500, 1503, 1512, 1516, 1518, 3021, 3031, 3034, 3038, 3046, 3102, 3106, 3111, 3117, 3119, 3120, 3161
Zero-point energy: 109.8 kcal/mol
Entropy at 298.15 K (vibrations below 60 cm^-1 counted as 60): 403.7 J/(mol K)
Rotational constants (GHz): 3.984, 1.151, 1.069

20
CC(C)CN(C)N=O
C 0.1473 -0.7233 -0.6323
H 0.4208 1.3874 -0.9969
H -1.8954 -0.3796 0.0359
H 0.4918 1.2795 3.0266
H 1.9618 -1.2203 -1.7245
H -1.7180 -1.6970 -1.1245
N 0.0618 1.1518 0.9957
H 0.6901 -0.4956 -2.7113
C 0.8841 -1.1806 -1.8842
H 1.7451 0.6315 -0.0992
C 0.2790 0.5191 2.2790
H -0.6108 -0.0240 2.5989
H 1.1175 -0.1639 2.1816
O -1.3718 2.4433 1.9297
H -1.6141 -0.0196 -1.6641
C -1.3583 -0.7049 -0.8543
N -0.8164 2.1353 0.8796
C 0.6602 0.6561 -0.2247
H 0.3749 -1.4234 0.1775
H 0.5505 -2.1716 -2.1883